# Reaction thermochemistry (calculated, isolated molecules, 298.15 K, ±3 kJ/mol)

| reaction | type | reaction enthalpy (kJ/mol) |
| --- | --- | --- |
| CS(=O)(=O)CC(=C=O)OC(F)(F)F + ClCl ⇌ O=C=C(CS(=O)(=O)CCl)OC(F)(F)F + Cl | chlorination of a saturated carbon | -99 |
| CS(=O)(=O)CC(=C=O)OC(F)(F)F + C ⇌ CCS(C)(=O)=O + O=C=COC(F)(F)F | exchange of groups with methane | 13 |
| CS(=O)(=O)CC(=C=O)OC(F)(F)F + C ⇌ CC(=C=O)OC(F)(F)F + CS(C)(=O)=O | exchange of groups with methane | 1 |
| CS(=O)(=O)CC(=C=O)OC(F)(F)F + ClCl ⇌ CS(=O)(=O)C(Cl)C(=C=O)OC(F)(F)F + Cl | chlorination of a saturated carbon | -99 |
| CS(=O)C(=C=O)CC1CC1 + ClCl ⇌ CS(=O)C(=C=O)CC1CC1Cl + Cl | chlorination of a saturated carbon | -120 |
| CS(=O)C(=C=O)CC1CC1 + C ⇌ CCC1CC1 + CS(=O)C=C=O | exchange of groups with methane | 19 |
| CS(=O)C(=C=O)CC1CC1 + [H][H] ⇌ CCCCC(=C=O)S(C)=O | opening of the three-membered ring with hydrogen | -152 |
| CS(=O)C(=C=O)CC1CC1 + [H][H] ⇌ CC(C)CC(=C=O)S(C)=O | opening of the three-membered ring with hydrogen | -159 |
| CS(=O)CC(=C=O)S(C)=O + ClCl ⇌ CS(=O)CC(=C=O)S(=O)CCl + Cl | chlorination of a saturated carbon | -100 |
| CS(=O)CC(=C=O)S(C)=O + C ⇌ CCS(C)=O + CS(=O)C=C=O | exchange of groups with methane | 27 |
| CS(=O)CC(=C=O)S(C)=O + C ⇌ CC(=C=O)S(C)=O + CS(C)=O | exchange of groups with methane | 24 |
| CS(=O)CC(=C=O)S(C)=O + ClCl ⇌ CS(=O)C(=C=O)C(Cl)S(C)=O + Cl | chlorination of a saturated carbon | -102 |
| CSC(=C=O)CCc1ccccc1 + ClCl ⇌ O=C=C(CCc1ccccc1)SCCl + Cl | chlorination of a saturated carbon | -116 |
| CSC(=C=O)CCc1ccccc1 + ClCl ⇌ CSC(=C=O)C(Cl)Cc1ccccc1 + Cl | chlorination of a saturated carbon | -129 |
| CSC(=C=O)CCc1ccccc1 + C ⇌ CCC(=C=O)SC + Cc1ccccc1 | exchange of groups with methane | 17 |
| CSC(=C=O)CCc1ccccc1 + ClCl ⇌ CSC(=C=O)CCc1cccc(Cl)c1 + Cl | chlorination of the aromatic ring | -124 |